Computed electron affinities of radicals (gas phase, 298.15 K, from a machine-learned potential, ±1.8 kJ/mol):

| radical | anion | electron affinity (kJ/mol) |
| --- | --- | --- |
| CC(C)C1CCOC[N]1 | CC(C)C1CCOC[N-]1 | 132 |
| [CH2]C(=O)ON=CO | [CH2-]C(=O)ON=CO | 204 |
| CC(=O)ON=C[O] | CC(=O)ON=C[O-] | 295 |